# Tautomeric equilibria (computed, isolated molecules, 298.15 K, ±0.4 kcal/mol)

tautomer A: tautomer B, ΔH (A to B) (kcal/mol), ΔG (A to B) (kcal/mol)
O=[N+]([O-])C=CCC1CC1: [O-][N+](O)=C=CCC1CC1, 37.5, 36.9
O=[N+]([O-])C=CCc1cccs1: [O-][N+](O)=C=CCc1cccs1, 38.0, 37.4
O=[N+]([O-])CC=CBr: [O-][N+](O)=CC=CBr, 6.0, 6.4
O=[N+]([O-])CC=CC(F)(F)F: [O-][N+](O)=CC=CC(F)(F)F, 5.1, 5.6
O=[N+]([O-])CC=CC1CC1: [O-][N+](O)=CC=CC1CC1, 5.0, 5.0
O=[N+]([O-])CC=CCO: [O-][N+](O)=CC=CCO, 6.9, 6.1